Proton affinities (calculated, gas phase, 298.15 K, machine-learned potential, ±0.5 kcal/mol)

CNc1cc(N)nnc1OC(C)P(C)C

ion formed: atom; proton affinity (kcal/mol)
CNc1cc(N)[nH+]nc1OC(C)P(C)C: N; 243.4
CNc1cc(N)nnc1OC(C)[PH+](C)C: P; 242.5
CNc1cc(N)n[nH+]c1OC(C)P(C)C: N; 238.1
CNc1cc([NH3+])nnc1OC(C)P(C)C: N; 215.6
C[NH2+]c1cc(N)nnc1OC(C)P(C)C: N; 215.4
CNc1cc(N)nnc1[OH+]C(C)P(C)C: O; 197.5

BrC1CC(C2CC2)CO1

BrC1CC(C2CC2)C[OH+]1: O; 190.2

CCOCOc1nnn(P(C)C)c1CS

CCOCOc1[nH+]nn(P(C)C)c1CS: N; 228.9
CCOCOc1n[nH+]n(P(C)C)c1CS: N; 217.8
CCOCOc1nnn([PH+](C)C)c1CS: P; 216.8
CCOCOc1nnn(P(C)C)c1C[SH2+]: S; 193.2

CO[SiH2]C(=O)OC

CO[SiH2]C(=[OH+])OC: O; 203.7
COC(=O)[SiH2][OH+]C: O; 195.2

CC#CCSC

CC#CC[SH+]C: S; 201.8

N#Cc1cc2ccc(O)cc2o1

[NH+]#Cc1cc2ccc(O)cc2o1: N; 194.5
N#Cc1cc2ccc([OH2+])cc2o1: O; 171.3